**Calculated conformers (gas phase, atoms numbered as in the SMILES, hydrogens last, ±0.004 eV)**

**CC(=O)Nc1c[nH]c2cc(OC(C)=O)ccc12**

| conformer | shape | relative energy (eV) |
| --- | --- | --- |
| 1 | C1-C2-N4-C5 -180°; C2-N4-C5-C6 0°; C9-C10-O11-C12 56°; C10-O11-C12-C13 179° | 0.000 |
| 2 | C1-C2-N4-C5 -178°; C2-N4-C5-C6 1°; C9-C10-O11-C12 120°; C10-O11-C12-C13 180° | 0.003 |
| 3 | C1-C2-N4-C5 178°; C2-N4-C5-C6 2°; C9-C10-O11-C12 -93°; C10-O11-C12-C13 0° | 0.153 |
| 4 | C1-C2-N4-C5 -1°; C2-N4-C5-C6 -6°; C9-C10-O11-C12 49°; C10-O11-C12-C13 178° | 0.184 |
| 5 | C1-C2-N4-C5 1°; C2-N4-C5-C6 0°; C9-C10-O11-C12 105°; C10-O11-C12-C13 180° | 0.190 |

**Nc1ccc(CCCO)cc1**

| conformer | shape | relative energy (eV) |
| --- | --- | --- |
| 1 | H12-N1-C2-C3 28°; C4-C5-C6-C7 100°; C5-C6-C7-C8 -60°; C6-C7-C8-O9 -60°; C7-C8-O9-H22 178° | 0.000 |
| 2 | H12-N1-C2-C3 -157°; C4-C5-C6-C7 71°; C5-C6-C7-C8 60°; C6-C7-C8-O9 -79°; C7-C8-O9-H22 59° | 0.006 |
| 3 | H12-N1-C2-C3 -27°; C4-C5-C6-C7 96°; C5-C6-C7-C8 -62°; C6-C7-C8-O9 -58°; C7-C8-O9-H22 -65° | 0.012 |
| 4 | H12-N1-C2-C3 26°; C4-C5-C6-C7 113°; C5-C6-C7-C8 -54°; C6-C7-C8-O9 -58°; C7-C8-O9-H22 80° | 0.020 |
| 5 | H12-N1-C2-C3 156°; C4-C5-C6-C7 85°; C5-C6-C7-C8 -179°; C6-C7-C8-O9 62°; C7-C8-O9-H22 -179° | 0.032 |

**CCC[C@@H](Br)Cc1ccccc1**

| conformer | shape | relative energy (eV) |
| --- | --- | --- |
| 1 | C1-C2-C3-C4 179°; C2-C3-C4-Br5 67°; C3-C4-C6-C7 66°; C4-C6-C7-C8 -106° | 0.000 |
| 2 | C1-C2-C3-C4 61°; C2-C3-C4-Br5 63°; C3-C4-C6-C7 68°; C4-C6-C7-C8 72° | 0.008 |
| 3 | C1-C2-C3-C4 176°; C2-C3-C4-Br5 -66°; C3-C4-C6-C7 61°; C4-C6-C7-C8 70° | 0.016 |
| 4 | C1-C2-C3-C4 176°; C2-C3-C4-Br5 64°; C3-C4-C6-C7 173°; C4-C6-C7-C8 104° | 0.024 |
| 5 | C1-C2-C3-C4 56°; C2-C3-C4-Br5 60°; C3-C4-C6-C7 172°; C4-C6-C7-C8 -74° | 0.027 |